# Calculated reaction enthalpies from bond strengths (isolated molecules, 298.15 K, bond dissociation enthalpies in kJ/mol, from a machine-learned potential, ±2 kJ/mol)

[N-]=[N+]=NCCBr + chloromethane (CCl) -> bromomethane (CBr) + [N-]=[N+]=NCCCl; broken Br-C in [N-]=[N+]=NCCBr 297, C-Cl in chloromethane (CCl) 350; formed Br-C in bromomethane (CBr) 294, C-Cl in [N-]=[N+]=NCCCl 355; ΔH 647 - 649 = -2 kJ/mol

CC(=O)c1cscc1S(C)(=O)=O + bromine (BrBr) -> CC(=O)Br + CS(=O)(=O)c1cscc1Br; broken C-C in CC(=O)c1cscc1S(C)(=O)=O 420, Br-Br in bromine (BrBr) 192; formed C-Br in CC(=O)Br 290, C-Br in CS(=O)(=O)c1cscc1Br 348; ΔH 612 - 638 = -26 kJ/mol